## Electron affinities of radicals (calculated, gas phase, 298.15 K, from a machine-learned potential, ±2 kJ/mol)

| radical | anion | electron affinity (kJ/mol) |
| --- | --- | --- |
| [CH2]C(=O)CC(O)(C#N)CCl | [CH2-]C(=O)CC(O)(C#N)CCl | 296.7 |
| CC(=O)[CH]C(O)(C#N)CCl | CC(=O)[CH-]C(O)(C#N)CCl | 299.4 |
| CC(=O)CC([O])(C#N)CCl | CC(=O)CC([O-])(C#N)CCl | 358.8 |
| [CH2]C(=O)Oc1ncccc1N | [CH2-]C(=O)Oc1ncccc1N | 222.2 |
| CC(=O)Oc1ncccc1[NH] | CC(=O)Oc1ncccc1[NH-] | 216.6 |
| C=Cc1cnccc1[N]C(C)=O | C=Cc1cnccc1[N-]C(C)=O | 306.9 |
| [CH2]C(=O)Nc1ccncc1C=C | C=Cc1cnccc1NC([CH2-])=O | 218.8 |
| [NH]C(=O)CSCCl | [NH-]C(=O)CSCCl | 323.1 |
| NC(=O)[CH]SCCl | NC(=O)[CH-]SCCl | 208.7 |
| [CH2]C(=O)c1ccc(Cl)nc1 | [CH2-]C(=O)c1ccc(Cl)nc1 | 238.5 |
| CSc1ccnc(C([O])=O)n1 | CSc1ccnc(C(=O)[O-])n1 | 355.7 |